Effects of one substituent, computed (gas phase, 298.15 K, from a machine-learned potential, ±0.6 kcal/mol):

Bond dissociation enthalpy:

substituent: molecule, product, bond dissociation enthalpy (kcal/mol)
- H: CC(=O)NCOc1ccccc1, CC(=O)N[CH]Oc1ccccc1 + [H], 95.5
- acetoxy: CC(=O)NCOc1cccc(OC(C)=O)c1, CC(=O)N[CH]Oc1cccc(OC(C)=O)c1 + [H], 96.1
- methoxy: COc1cccc(OCNC(C)=O)c1, COc1cccc(O[CH]NC(C)=O)c1 + [H], 96.5
- acetyl: CC(=O)NCOc1cccc(C(C)=O)c1, CC(=O)N[CH]Oc1cccc(C(C)=O)c1 + [H], 96.8
- acetamido: CC(=O)NCOc1cccc(NC(C)=O)c1, CC(=O)N[CH]Oc1cccc(NC(C)=O)c1 + [H], 97.0

substituent: molecule, product, bond dissociation enthalpy (kcal/mol)
- amino: CC(CN)CF, CC([CH]F)CN + [H], 99.6
- ethyl: CCCC(C)CF, CCCC(C)[CH]F + [H], 99.8
- hydroxymethyl: CC(CF)CCO, CC([CH]F)CCO + [H], 99.9
- aminomethyl: CC(CF)CCN, CC([CH]F)CCN + [H], 99.9
- vinyl: C=CCC(C)CF, C=CCC(C)[CH]F + [H], 100.0

Deprotonation enthalpy:

substituent: molecule, product, deprotonation enthalpy (kcal/mol)
- nitro: CC(C)(C)C(NC(=O)c1ccccc1)[N+](=O)[O-], CC(C)(C)[C-](NC(=O)c1ccccc1)[N+](=O)[O-], 347.9
- formyl: CC(C)(C)C(C=O)NC(=O)c1ccccc1, CC(C)(C)[C-](C=O)NC(=O)c1ccccc1, 350.1
- carboxy: CC(C)(C)C(NC(=O)c1ccccc1)C(=O)O, CC(C)(C)[C-](NC(=O)c1ccccc1)C(=O)O, 360.0
- methylsulfonyl: CC(C)(C)C(NC(=O)c1ccccc1)S(C)(=O)=O, CC(C)(C)[C-](NC(=O)c1ccccc1)S(C)(=O)=O, 362.0
- carbamoyl: CC(C)(C)C(NC(=O)c1ccccc1)C(N)=O, CC(C)(C)[C-](NC(=O)c1ccccc1)C(N)=O, 362.7